# Proton affinities (computed, isolated molecules, 298.15 K, ±0.019 eV)

## CC=CC=CO

{"ion_formed": "CC=CC=C[OH2+]", "atom": "O", "proton_affinity_ev": 7.771}

## O=C(O)CCCBr

{"ion_formed": "OC(=[OH+])CCCBr", "atom": "O", "proton_affinity_ev": 8.507}

## CCCC(=O)N=CF

{"ion_formed": "CCCC(=O)[NH+]=CF", "atom": "N", "proton_affinity_ev": 8.653}
{"ion_formed": "CCCC(=[OH+])N=CF", "atom": "O", "proton_affinity_ev": 8.508}

## C=Cc1cccc(F)n1

{"ion_formed": "C=Cc1cccc(F)[nH+]1", "atom": "N", "proton_affinity_ev": 9.292}

## CS(=O)(=O)OCCl

{"ion_formed": "CS(=O)(=[OH+])OCCl", "atom": "O", "proton_affinity_ev": 8.113}
{"ion_formed": "CS(=O)(=O)[OH+]CCl", "atom": "O", "proton_affinity_ev": 7.396}

## CSC1(CO)CC1

{"ion_formed": "C[SH+]C1(CO)CC1", "atom": "S", "proton_affinity_ev": 8.914}
{"ion_formed": "CSC1(C[OH2+])CC1", "atom": "O", "proton_affinity_ev": 8.520}